Reaction enthalpies from bond strengths, computed (gas phase, 298.15 K, bond dissociation enthalpies in kcal/mol, ±0.6 kcal/mol)

CN(C)CC(=O)Nc1cccc(CN)c1 + ClCl (chlorine) → NCl + CN(C)CC(=O)Nc1cccc(CCl)c1; broken N-C in CN(C)CC(=O)Nc1cccc(CN)c1 73.5, Cl-Cl in ClCl (chlorine) 57.8; formed N-Cl in NCl 61.3, C-Cl in CN(C)CC(=O)Nc1cccc(CCl)c1 71.8; ΔH 131.3 - 133.1 = -1.8 kcal/mol

CN(C)CC(=O)Nc1cccc(CO)c1 + ClCl (chlorine) → CN(C)CC(=O)Nc1cccc(CO)c1Cl + Cl (hydrogen chloride); broken C-H in CN(C)CC(=O)Nc1cccc(CO)c1 113.5, Cl-Cl in ClCl (chlorine) 57.8; formed C-Cl in CN(C)CC(=O)Nc1cccc(CO)c1Cl 98.4, H-Cl in Cl (hydrogen chloride) 103.0; ΔH 171.3 - 201.4 = -30.1 kcal/mol